Computed enthalpies of homolysis of CS(=O)C(CO)OP(=O)(O)O (gas phase, 298.15 K, some bonds left out, from a machine-learned potential, ±0.5 kcal/mol):

bond	radicals formed	enthalpy of homolysis (kcal/mol)
C-S	methyl radical ([CH3]) + O=[S]C(CO)OP(=O)(O)O	60.0
C-S	C[S]=O + O=P(O)(O)O[CH]CO	56.6
C-C	CS(=O)[CH]OP(=O)(O)O + [CH2]O	89.2
C-O	[CH2]C(OP(=O)(O)O)S(C)=O + hydroxyl radical ([OH])	94.1
C-O	CS(=O)[CH]CO + [O]P(=O)(O)O	97.1
O-P	CS(=O)C(CO)O[P](=O)O + hydroxyl radical ([OH])	124.0
C-H	[CH2]S(=O)C(CO)OP(=O)(O)O + hydrogen atom ([H])	102.6
C-H	CS(=O)[C](CO)OP(=O)(O)O + hydrogen atom ([H])	97.6
C-H	CS(=O)C([CH]O)OP(=O)(O)O + hydrogen atom ([H])	94.7
O-H	CS(=O)C(C[O])OP(=O)(O)O + hydrogen atom ([H])	109.0
O-H	CS(=O)C(CO)OP([O])(=O)O + hydrogen atom ([H])	116.0